Computed isomers of C15H24N2O (gas phase, 298.15 K, from a machine-learned potential, ±0.012 eV)

| isomer | relative enthalpy (eV) |
| --- | --- |
| CC(=O)[C@@H](N)[C@@]12CCCC[C@]1(C#N)CCC[C@@H]2C | 0.000 |
| CC(=O)[C@@H](N)[C@]12CCCC[C@@]1(C#N)CCC[C@H]2C | 0.049 |
| CC(=O)[C@@H](N)[C@@]12CCCC[C@]1(C#N)CCC[C@H]2C | 0.127 |
| CC(=O)[C@@H](N)[C@]12CCCC[C@@]1(C#N)CCC[C@@H]2C | 0.148 |